Computed heats of reaction (gas phase, 298.15 K, ±3 kJ/mol):

reaction: type | reaction enthalpy (kJ/mol) | Gibbs energy of reaction (kJ/mol)
COC(O)C(=O)OCOCCl + Cl (hydrogen chloride) ⇌ COCOC(=O)C(O)OC + ClCl (chlorine): reverse of the chlorination of a saturated carbon | 127 | 123
COC(O)C(=O)O + COCO ⇌ COCOC(=O)C(O)OC + O (water): reverse of the hydrolysis of the C(=O)-O bond | -6 | 1
COCOC(=O)C(O)(S)Cl + Cl (hydrogen chloride) ⇌ COCOC(=O)C(O)S + ClCl (chlorine): reverse of the chlorination of a saturated carbon | 114 | 110
CC(O)S + COCOC=O ⇌ COCOC(=O)C(O)S + C (methane): reverse of the exchange of groups with methane | -26 | -17
COCOC(=O)C(=O)SC + [H][H] (hydrogen) ⇌ COCOC(=O)C(O)SC: reverse of the loss of hydrogen from the alcohol | -57 | -21
COCOC(C)=O + CSCO ⇌ COCOC(=O)C(O)SC + C (methane): reverse of the exchange of groups with methane | -15 | -1
O=C(OCOCCl)C(O)c1ccccc1 + Cl (hydrogen chloride) ⇌ COCOC(=O)C(O)c1ccccc1 + ClCl (chlorine): reverse of the chlorination of a saturated carbon | 132 | 127
COCOC(=O)C(O)c1ccc([N+](=O)[O-])cc1 + O (water) ⇌ COCOC(=O)C(O)c1ccccc1 + O[N+](=O)[O-] (nitric acid): reverse of the nitration of the aromatic ring with nitric acid | 124 | 119
CCOC(=O)C(O)S(C)(=O)=O + NC=O (formamide) ⇌ CS(=O)(=O)C(O)C(=O)OCC(N)=O + C (methane): reverse of the exchange of groups with methane | -36 | -24
CS(=O)(=O)C(O)C(=O)OC(Cl)C(N)=O + Cl (hydrogen chloride) ⇌ CS(=O)(=O)C(O)C(=O)OCC(N)=O + ClCl (chlorine): reverse of the chlorination of a saturated carbon | 93 | 91
CC(=O)OCCN + CS(=O)(=O)CO ⇌ CS(=O)(=O)C(O)C(=O)OCCN + C (methane): reverse of the exchange of groups with methane | -13 | 4
CS(=O)(=O)C(O)C(=O)OCC(N)Cl + Cl (hydrogen chloride) ⇌ CS(=O)(=O)C(O)C(=O)OCCN + ClCl (chlorine): reverse of the chlorination of a saturated carbon | 133 | 129
C=COC(=O)C(O)S(C)(=O)=O + O (water) ⇌ CS(=O)(=O)C(O)C(=O)OCCO: reverse of the loss of water | -54 | -3
CS(=O)(=O)C(=O)C(=O)OCCO + [H][H] (hydrogen) ⇌ CS(=O)(=O)C(O)C(=O)OCCO: reverse of the loss of hydrogen from the alcohol | -130 | -90
O=C(OCCc1ccccc1)C(O)S(=O)(=O)CCl + Cl (hydrogen chloride) ⇌ CS(=O)(=O)C(O)C(=O)OCCc1ccccc1 + ClCl (chlorine): reverse of the chlorination of a saturated carbon | 87 | 81
CS(=O)(=O)C(O)C(=O)OCCc1ccccc1Cl + Cl (hydrogen chloride) ⇌ CS(=O)(=O)C(O)C(=O)OCCc1ccccc1 + ClCl (chlorine): reverse of the chlorination of the aromatic ring | 123 | 119
CS(=O)(=O)C(O)C(=O)OCO + Cl (hydrogen chloride) ⇌ CS(=O)(=O)C(O)C(=O)OCCl + O (water): reverse of the exchange of chlorine for hydroxyl | 13 | 9
CS(=O)(=O)C(O)(Cl)C(=O)OCCl + Cl (hydrogen chloride) ⇌ CS(=O)(=O)C(O)C(=O)OCCl + ClCl (chlorine): reverse of the chlorination of a saturated carbon | 108 | 105
CS(=O)(=O)C(=O)C(=O)OCF + [H][H] (hydrogen) ⇌ CS(=O)(=O)C(O)C(=O)OCF: reverse of the loss of hydrogen from the alcohol | -130 | -91
CS(=O)(=O)C(O)C(=O)O + OCF ⇌ CS(=O)(=O)C(O)C(=O)OCF + O (water): reverse of the hydrolysis of the C(=O)-O bond | 5 | 8
O=C(OCS)C(O)S(=O)(=O)CCl + Cl (hydrogen chloride) ⇌ CS(=O)(=O)C(O)C(=O)OCS + ClCl (chlorine): reverse of the chlorination of a saturated carbon | 85 | 83
CS(=O)(=O)C(O)C(=O)OC(S)Cl + Cl (hydrogen chloride) ⇌ CS(=O)(=O)C(O)C(=O)OCS + ClCl (chlorine): reverse of the chlorination of a saturated carbon | 99 | 97
CS(=O)(=O)COC(=O)C(O)(Cl)Br + Cl (hydrogen chloride) ⇌ CS(=O)(=O)COC(=O)C(O)Br + ClCl (chlorine): reverse of the chlorination of a saturated carbon | 101 | 98
CS(=O)(=O)COC(=O)C(=O)Br + [H][H] (hydrogen) ⇌ CS(=O)(=O)COC(=O)C(O)Br: reverse of the loss of hydrogen from the alcohol | -88 | -51